# Effects of one substituent (computed, isolated molecules, 298.15 K, ±2 kJ/mol)

## Deprotonation enthalpy

substituent: molecule | product | deprotonation enthalpy (kJ/mol)
- acetyl: CCCCCCC(C)=O | CCCCC[CH-]C(C)=O | 1529.1
- methylsulfonyl: CCCCCCS(C)(=O)=O | CCCCC[CH-]S(C)(=O)=O | 1541.3
- cyano: CCCCCCC#N | CCCCC[CH-]C#N | 1563.0
- nitro: CCCCCC[N+](=O)[O-] | CCCCC[CH-][N+](=O)[O-] | 1487.0
- carboxy: CCCCCCC(=O)O | CCCCC[CH-]C(=O)O | 1540.7
- carbamoyl: CCCCCCC(N)=O | CCCCC[CH-]C(N)=O | 1562.9
- methoxycarbonyl: CCCCCCC(=O)OC | CCCCC[CH-]C(=O)OC | 1553.0
- formyl: CCCCCCC=O | CCCCC[CH-]C=O | 1515.9

## Oxidation of the C(=O)-H group with hydrogen peroxide with OO

substituent: molecule | product | reaction enthalpy (kJ/mol)
- chloromethyl: O=CC(Cl)CCCl | O=C(O)C(Cl)CCCl + O | -360.6
- propynyl: CC#CCC(Cl)C=O | CC#CCC(Cl)C(=O)O + O | -361.9
- tert-butyl: CC(C)(C)CC(Cl)C=O | CC(C)(C)CC(Cl)C(=O)O + O | -363.2
- 4-cyanophenyl: N#Cc1ccc(CC(Cl)C=O)cc1 | N#Cc1ccc(CC(Cl)C(=O)O)cc1 + O | -364.0
- H: CC(Cl)C=O | CC(Cl)C(=O)O + O | -360.7
- hydroxy: O=CC(Cl)CO | O=C(O)C(Cl)CO + O | -362.3
- amino: NCC(Cl)C=O | NCC(Cl)C(=O)O + O | -366.8
- 4-chlorophenyl: O=CC(Cl)Cc1ccc(Cl)cc1 | O=C(O)C(Cl)Cc1ccc(Cl)cc1 + O | -365.0